**Calculated acidities of Cc1nc2c(o1)CSC(C(F)F)C2O (gas phase, 298.15 K, machine-learned potential, ±2 kJ/mol)**

ion formed                   atom  deprotonation enthalpy (kJ/mol)
Cc1nc2c(o1)CSC(C(F)F)C2[O-]  O     1501.3